Computed proton affinities (gas phase, 298.15 K, ±2 kJ/mol)

O=C(NCBr)c1cccc(Cl)c1

ion formed                 atom  proton affinity (kJ/mol)
[OH+]=C(NCBr)c1cccc(Cl)c1  O     867

COC(=O)C(O)C(O)CCc1ccccc1

ion formed                      atom  proton affinity (kJ/mol)
COC(=[OH+])C(O)C(O)CCc1ccccc1   O     862
COC(=O)C(O)C([OH2+])CCc1ccccc1  O     856
COC(=O)C([OH2+])C(O)CCc1ccccc1  O     846

N#CC(Cc1ccncc1)C(N)=O

ion formed                 atom  proton affinity (kJ/mol)
N#CC(Cc1cc[nH+]cc1)C(N)=O  N     947
N#CC(Cc1ccncc1)C(N)=[OH+]  O     827
[NH+]#CC(Cc1ccncc1)C(N)=O  N     784